Conformers, computed (gas phase, atoms numbered as in the SMILES, hydrogens last, machine-learned potential, ±0.4 kJ/mol)

C=C[C@@H]1CC[C@H](/C=C/C(F)(F)F)C1

conformer: shape | ΔE (kJ/mol)
1: C1-C2-C3-C4 -121°; C5-C6-C7-C8 121°; C7-C8-C9-F10 120° | 0.0
2: C1-C2-C3-C4 123°; C5-C6-C7-C8 121°; C7-C8-C9-F10 0° | 2.9
3: C1-C2-C3-C4 -122°; C5-C6-C7-C8 6°; C7-C8-C9-F10 122° | 3.0
4: C1-C2-C3-C4 -5°; C5-C6-C7-C8 123°; C7-C8-C9-F10 121° | 3.6
5: C1-C2-C3-C4 123°; C5-C6-C7-C8 -124°; C7-C8-C9-F10 -1° | 5.5

C=C[C@@H]1CC[C@H](/C=C\C(F)(F)F)C1

1: C1-C2-C3-C4 -120°; C5-C6-C7-C8 122°; C7-C8-C9-F10 179° | 0.0
2: C1-C2-C3-C4 -121°; C5-C6-C7-C8 117°; C7-C8-C9-F10 -176° | 0.1
3: C1-C2-C3-C4 122°; C5-C6-C7-C8 120°; C7-C8-C9-F10 62° | 3.0
4: C1-C2-C3-C4 122°; C5-C6-C7-C8 123°; C7-C8-C9-F10 -180° | 3.0
5: C1-C2-C3-C4 -5°; C5-C6-C7-C8 120°; C7-C8-C9-F10 61° | 3.4

C#Cc1nc(NC(C)=O)nc2cc(C)ccc12

1: N4-C5-N6-C7 -179°; C5-N6-C7-C8 -1° | 0.0
2: N4-C5-N6-C7 -1°; C5-N6-C7-C8 2° | 2.5
3: N4-C5-N6-C7 -175°; C5-N6-C7-C8 -178° | 16.1
4: N4-C5-N6-C7 -15°; C5-N6-C7-C8 179° | 20.3

Cc1c(/C=C/N)noc1S(N)(=O)=O

1: C2-C3-C4-C5 -177°; C4-C5-N6-H19 17°; O8-C9-S10-N11 54°; C9-S10-N11-H21 -68° | 0.0
2: C2-C3-C4-C5 -3°; C4-C5-N6-H19 155°; O8-C9-S10-N11 52°; C9-S10-N11-H21 -67° | 0.1
3: C2-C3-C4-C5 -168°; C4-C5-N6-H19 -155°; O8-C9-S10-N11 64°; C9-S10-N11-H21 112° | 3.5
4: C2-C3-C4-C5 171°; C4-C5-N6-H19 156°; O8-C9-S10-N11 63°; C9-S10-N11-H21 113° | 3.8

Cc1c(/C=C\N)noc1S(N)(=O)=O

1: C2-C3-C4-C5 178°; C4-C5-N6-H19 -7°; O8-C9-S10-N11 -64°; C9-S10-N11-H21 -112°; hydrogen bond N6-H···N7 2.04 Å | 0.0
2: C2-C3-C4-C5 -180°; C4-C5-N6-H19 173°; O8-C9-S10-N11 2°; C9-S10-N11-H21 66°; hydrogen bond N6-H···N7 2.05 Å | 1.2
3: C2-C3-C4-C5 51°; C4-C5-N6-H19 23°; O8-C9-S10-N11 49°; C9-S10-N11-H21 -70° | 26.3
4: C2-C3-C4-C5 -53°; C4-C5-N6-H19 157°; O8-C9-S10-N11 47°; C9-S10-N11-H21 -68° | 27.2
5: C2-C3-C4-C5 51°; C4-C5-N6-H19 -156°; O8-C9-S10-N11 49°; C9-S10-N11-H21 64° | 28.2

C=C(C)CN(C)/C=C\c1ccc(C#N)cc1

1: C1-C2-C4-N5 4°; C2-C4-N5-C6 81°; C4-N5-C7-C8 42°; C7-C8-C9-C10 -155° | 0.0
2: C1-C2-C4-N5 -113°; C2-C4-N5-C6 76°; C4-N5-C7-C8 159°; C7-C8-C9-C10 146° | 2.4
3: C1-C2-C4-N5 130°; C2-C4-N5-C6 102°; C4-N5-C7-C8 -37°; C7-C8-C9-C10 149° | 5.1
4: C1-C2-C4-N5 124°; C2-C4-N5-C6 -57°; C4-N5-C7-C8 15°; C7-C8-C9-C10 40° | 7.0